Reaction enthalpies from bond strengths, calculated (gas phase, 298.15 K, bond dissociation enthalpies in kJ/mol, ±2 kJ/mol)

CC1CCCSC1 + chlorine, ClCl -> CC1CCCSC1Cl + hydrogen chloride, Cl; broken C-H in CC1CCCSC1 391.1, Cl-Cl in chlorine, ClCl 242.0; formed C-Cl in CC1CCCSC1Cl 326.9, H-Cl in hydrogen chloride, Cl 431.1; ΔH 633.1 - 758.0 = -124.9 kJ/mol